Computed geometry of CC(C)(C)[C@@H]1C[C@H](C(=O)O)C(=O)O1, C9H14O4 (isolated molecules, Å, at the energy minimum)

27
C9H14O4
C -0.440 2.201 1.143
C -0.970 1.169 0.148
C -2.493 1.096 0.251
C -0.577 1.559 -1.274
C -0.392 -0.188 0.541
C 1.129 -0.327 0.568
C 1.326 -1.793 0.220
C 2.647 -2.129 -0.458
O 3.634 -1.478 -0.263
O 2.642 -3.212 -1.235
C 0.094 -2.123 -0.599
O -0.054 -3.077 -1.324
O -0.843 -1.196 -0.412
H 0.640 2.320 1.061
H -0.678 1.918 2.170
H -0.900 3.170 0.948
H -2.932 2.060 -0.004
H -2.803 0.842 1.267
H -2.896 0.346 -0.427
H -0.923 0.820 -1.994
H -1.037 2.515 -1.524
H 0.500 1.676 -1.386
H -0.812 -0.478 1.508
H 1.600 0.292 -0.193
H 1.548 -0.056 1.531
H 1.271 -2.424 1.113
H 1.719 -3.501 -1.375

Rotational constants (GHz): 1.524, 0.503, 0.426